**Electron affinities of radicals (calculated, isolated molecules, 298.15 K, machine-learned potential, ±0.5 kcal/mol)**

radical: anion | electron affinity (kcal/mol)
C[N]C(=O)CO[N+](=O)[O-]: C[N-]C(=O)CO[N+](=O)[O-] | 74.1
C[N]C(=O)CP(C)C: C[N-]C(=O)CP(C)C | 64.4
CNC(=O)[CH]P(C)C: CNC(=O)[CH-]P(C)C | 43.9
C[N]C(=O)CS(C)=O: C[N-]C(=O)CS(C)=O | 73.2
CNC(=O)[CH]S(C)=O: CNC(=O)[CH-]S(C)=O | 56.7
[CH2]S(=O)CC(=O)NC: [CH2-]S(=O)CC(=O)NC | 51.2